**Conformers (calculated, isolated molecules, atoms numbered as in the SMILES, hydrogens last, machine-learned potential, ±0.004 eV)**

C#CCC[C@@](N)(O)C(F)F

conformer: shape | ΔE (eV)
1: C2-C3-C4-C5 -179°; C3-C4-C5-N6 -63°; C4-C5-N6-H16 -166°; C4-C5-O7-H18 -92°; C4-C5-C8-F9 172° | 0.000
2: C2-C3-C4-C5 -177°; C3-C4-C5-N6 -62°; C4-C5-N6-H16 65°; C4-C5-O7-H18 171°; C4-C5-C8-F9 -59° | 0.003
3: C2-C3-C4-C5 71°; C3-C4-C5-N6 -66°; C4-C5-N6-H16 -71°; C4-C5-O7-H18 -158°; C4-C5-C8-F9 66° | 0.003
4: C2-C3-C4-C5 81°; C3-C4-C5-N6 57°; C4-C5-N6-H16 177°; C4-C5-O7-H18 71°; C4-C5-C8-F9 -66° | 0.006
5: C2-C3-C4-C5 -172°; C3-C4-C5-N6 59°; C4-C5-N6-H16 57°; C4-C5-O7-H18 65°; C4-C5-C8-F9 -64° | 0.011

C#CCC[C@@](N)(O)C1CC1

1: C2-C3-C4-C5 176°; C3-C4-C5-N6 -174°; C4-C5-N6-H16 -41°; C4-C5-O7-H18 -85°; C4-C5-C8-C9 -166° | 0.000
2: C2-C3-C4-C5 179°; C3-C4-C5-N6 -59°; C4-C5-N6-H16 -45°; C4-C5-O7-H18 -90°; C4-C5-C8-C9 -89° | 0.024
3: C2-C3-C4-C5 -66°; C3-C4-C5-N6 73°; C4-C5-N6-H16 -52°; C4-C5-O7-H18 178°; C4-C5-C8-C9 171° | 0.025
4: C2-C3-C4-C5 73°; C3-C4-C5-N6 -73°; C4-C5-N6-H16 49°; C4-C5-O7-H18 163°; C4-C5-C8-C9 151° | 0.026
5: C2-C3-C4-C5 -82°; C3-C4-C5-N6 -180°; C4-C5-N6-H16 53°; C4-C5-O7-H18 163°; C4-C5-C8-C9 150° | 0.049